Computed tautomeric equilibria (isolated molecules, 298.15 K, machine-learned potential, ±2 kJ/mol)

| tautomer A | tautomer B | ΔH (A to B) (kJ/mol) | ΔG (A to B) (kJ/mol) | B at equilibrium (%) |
| --- | --- | --- | --- | --- |
| CC(O)=NC1CCCC(C(F)(F)F)N1 | CC(=O)NC1CCCC(C(F)(F)F)N1 | -46 | -50 | >99 |
| C=C(O)NC1CCCC(C(F)(F)F)N1 | CC(=O)NC1CCCC(C(F)(F)F)N1 | -104 | -109 | >99 |
| CC(=O)NC1CCCC(C(=N)O)N1 | CC(=O)NC1CCCC(C(N)=O)N1 | -58 | -54 | >99 |
| C=C(O)NC1CCCC(=C(N)O)N1 | CC(=O)NC1CCCC(C(N)=O)N1 | -209 | -208 | >99 |
| C=C(O)NC1CCCC(C(=N)O)N1 | CC(=O)NC1CCCC(C(N)=O)N1 | -157 | -161 | >99 |
| CC(=O)NC1CCCC(=C(N)O)N1 | CC(=O)NC1CCCC(C(N)=O)N1 | -108 | -102 | >99 |
| C=C(O)NC1CCCC(CO)N1 | CC(=O)NC1CCCC(CO)N1 | -103 | -107 | >99 |
| CC(O)=NC1CCCC(CO)N1 | CC(=O)NC1CCCC(CO)N1 | -68 | -70 | >99 |
| CC(O)=NC1CCCC(Cl)N1 | CC(=O)NC1CCCC(Cl)N1 | -61 | -66 | >99 |
| C=C(O)NC1CCCC(Cl)N1 | CC(=O)NC1CCCC(Cl)N1 | -98 | -102 | >99 |